Computed conformers (isolated molecules, atoms numbered as in the SMILES, hydrogens last, ±0.4 kJ/mol)

**NC(=O)N(N)[C@H]1[C@H](F)CCS[C@@H]1C(=O)Br**

conformer	shape	energy above the lowest (kJ/mol)
1	H16-N1-C2-O3 -146°; N1-C2-N4-N5 180°; C2-N4-N5-H18 74°; C2-N4-C6-C7 100°; S11-C12-C13-O14 -94°; N4 on C6 equatorial; F8 on C7 equatorial; C13 on C12 equatorial; hydrogen bond N1-H···O14 2.21 Å	0.0
2	H16-N1-C2-O3 172°; N1-C2-N4-N5 0°; C2-N4-N5-H18 125°; C2-N4-C6-C7 -69°; S11-C12-C13-O14 -106°; hydrogen bond N5-H···O14 2.26 Å	3.1
3	H16-N1-C2-O3 138°; N1-C2-N4-N5 167°; C2-N4-N5-H18 76°; C2-N4-C6-C7 95°; S11-C12-C13-O14 121°; N4 on C6 equatorial; F8 on C7 equatorial; C13 on C12 equatorial	6.1
4	H16-N1-C2-O3 14°; N1-C2-N4-N5 -13°; C2-N4-N5-H18 -40°; C2-N4-C6-C7 102°; S11-C12-C13-O14 126°; N4 on C6 equatorial; F8 on C7 equatorial; C13 on C12 equatorial	11.8

**NC(=O)N(N)[C@@H]1[C@H](C(=O)Br)SCC[C@H]1F**

conformer	shape	energy above the lowest (kJ/mol)
1	H16-N1-C2-O3 169°; N1-C2-N4-N5 -1°; C2-N4-N5-H18 -112°; C2-N4-C6-C7 -80°; C6-C7-C8-O9 -28°; N4 on C6 equatorial; C8 on C7 axial; F15 on C14 equatorial	0.0
2	H16-N1-C2-O3 11°; N1-C2-N4-N5 -176°; C2-N4-N5-H18 -94°; C2-N4-C6-C7 -125°; C6-C7-C8-O9 -41°; N4 on C6 equatorial; C8 on C7 axial; F15 on C14 equatorial	11.4
3	H16-N1-C2-O3 -153°; N1-C2-N4-N5 13°; C2-N4-N5-H18 41°; C2-N4-C6-C7 -77°; C6-C7-C8-O9 -78°; N4 on C6 equatorial; C8 on C7 axial; F15 on C14 equatorial	17.7
4	H16-N1-C2-O3 169°; N1-C2-N4-N5 -4°; C2-N4-N5-H18 128°; C2-N4-C6-C7 -152°; C6-C7-C8-O9 -107°; N4 on C6 axial; C8 on C7 equatorial; F15 on C14 axial; hydrogen bond N5-H···O9 2.30 Å	22.1
5	H16-N1-C2-O3 11°; N1-C2-N4-N5 -175°; C2-N4-N5-H18 -95°; C2-N4-C6-C7 -124°; C6-C7-C8-O9 -31°	26.8

**C#CC[C@H](C#N)CC=O**

conformer	shape	energy above the lowest (kJ/mol)
1	C2-C3-C4-C5 67°; C3-C4-C7-C8 -69°; C4-C7-C8-O9 -6°	0.0
2	C2-C3-C4-C5 -176°; C3-C4-C7-C8 -167°; C4-C7-C8-O9 8°	2.9
3	C2-C3-C4-C5 -62°; C3-C4-C7-C8 -72°; C4-C7-C8-O9 -4°	4.6
4	C2-C3-C4-C5 -176°; C3-C4-C7-C8 63°; C4-C7-C8-O9 -2°	4.8
5	C2-C3-C4-C5 66°; C3-C4-C7-C8 -166°; C4-C7-C8-O9 8°	6.1

16
C#CC[C@H](C#N)CC=O conformer 1, 0.0 kJ/mol
C -1.98 1.64 -1.14
C -0.94 1.04 -1.21
C 0.32 0.30 -1.26
C 0.38 -0.84 -0.23
C -0.60 -1.88 -0.57
N -1.38 -2.70 -0.82
C 0.15 -0.36 1.20
C 1.28 0.47 1.73
O 2.31 0.66 1.13
H -2.90 2.17 -1.10
H 0.46 -0.10 -2.26
H 1.15 0.97 -1.05
H 1.37 -1.29 -0.29
H 0.03 -1.21 1.88
H -0.78 0.21 1.27
H 1.12 0.91 2.73

16
C#CC[C@H](C#N)CC=O conformer 2, 2.9 kJ/mol
C -2.44 1.79 0.47
C -1.30 1.50 0.74
C 0.07 1.11 1.05
C 0.39 -0.30 0.50
C 1.74 -0.68 0.93
N 2.82 -0.92 1.26
C 0.27 -0.37 -1.02
C 0.28 -1.77 -1.55
O 0.23 -2.75 -0.85
H -3.44 2.06 0.24
H 0.76 1.83 0.62
H 0.22 1.12 2.13
H -0.31 -1.02 0.94
H 1.08 0.20 -1.50
H -0.66 0.10 -1.33
H 0.31 -1.87 -2.64

16
C#CC[C@H](C#N)CC=O conformer 3, 4.6 kJ/mol
C 2.47 -1.07 1.99
C 1.44 -0.99 1.39
C 0.19 -0.85 0.65
C 0.07 0.53 -0.03
C 0.07 1.60 0.97
N 0.02 2.45 1.75
C -1.21 0.62 -0.88
C -1.14 -0.19 -2.14
O -0.16 -0.80 -2.50
H 3.38 -1.14 2.53
H -0.66 -0.99 1.32
H 0.14 -1.61 -0.13
H 0.93 0.67 -0.68
H -1.40 1.66 -1.17
H -2.08 0.31 -0.31
H -2.06 -0.19 -2.75

16
C#CC[C@H](C#N)CC=O conformer 4, 4.8 kJ/mol
C 0.03 -2.53 -1.56
C 0.54 -1.70 -0.85
C 1.14 -0.67 -0.01
C 0.51 0.71 -0.30
C 1.18 1.74 0.49
N 1.72 2.58 1.08
C -1.00 0.75 -0.09
C -1.46 0.50 1.32
O -0.73 0.24 2.24
H -0.40 -3.28 -2.18
H 1.00 -0.92 1.04
H 2.21 -0.62 -0.20
H 0.70 0.95 -1.34
H -1.47 -0.01 -0.73
H -1.41 1.71 -0.40
H -2.55 0.56 1.47

**C=C(C)/C(C)=C/c1ccc(C(F)(F)F)cc1**

conformer	shape	energy above the lowest (kJ/mol)
1	C1-C2-C4-C5 3°; C4-C6-C7-C8 -48°; C9-C10-C11-F12 -38°	0.0
2	C1-C2-C4-C5 0°; C4-C6-C7-C8 -91°; C9-C10-C11-F12 -152°	5.2
3	C1-C2-C4-C5 138°; C4-C6-C7-C8 139°; C9-C10-C11-F12 31°	9.2
4	C1-C2-C4-C5 133°; C4-C6-C7-C8 42°; C9-C10-C11-F12 -24°	9.6

**Cl[C@H]1C[C@]2(Oc3coc(Oc4ccncc4)c3)CCCC[C@]2(Cl)O1**

conformer	shape	energy above the lowest (kJ/mol)
1	C3-C4-O5-C6 -69°; C4-O5-C6-C7 60°; O8-C9-O10-C11 77°; C9-O10-C11-C12 -176°; C3 on C4 equatorial; O5 on C4 axial; Cl23 on C22 equatorial; O24 on C22 axial	0.0
2	C3-C4-O5-C6 -68°; C4-O5-C6-C7 70°; O8-C9-O10-C11 -78°; C9-O10-C11-C12 -2°; C3 on C4 equatorial; O5 on C4 axial; Cl23 on C22 equatorial; O24 on C22 axial	0.6
3	C3-C4-O5-C6 -73°; C4-O5-C6-C7 -127°; O8-C9-O10-C11 -142°; C9-O10-C11-C12 -158°; C3 on C4 equatorial; O5 on C4 axial; Cl23 on C22 equatorial; O24 on C22 axial	2.7
4	C3-C4-O5-C6 -173°; C4-O5-C6-C7 99°; O8-C9-O10-C11 74°; C9-O10-C11-C12 7°; C3 on C4 equatorial; O5 on C4 axial; Cl23 on C22 equatorial; O24 on C22 axial	4.3

**Cl[C@H]1C[C@]2(Oc3coc(Oc4ccncc4)c3)CCCC[C@@]2(Cl)O1**

conformer	shape	energy above the lowest (kJ/mol)
1	C3-C4-O5-C6 -66°; C4-O5-C6-C7 -5°; O8-C9-O10-C11 80°; C9-O10-C11-C12 -175°; C3 on C4 equatorial; O5 on C4 axial; Cl23 on C22 axial; O24 on C22 equatorial	0.0
2	C3-C4-O5-C6 -66°; C4-O5-C6-C7 -8°; O8-C9-O10-C11 -75°; C9-O10-C11-C12 -5°; C3 on C4 equatorial; O5 on C4 axial; Cl23 on C22 axial; O24 on C22 equatorial	1.4
3	C3-C4-O5-C6 -74°; C4-O5-C6-C7 -171°; O8-C9-O10-C11 78°; C9-O10-C11-C12 -178°; C3 on C4 equatorial; O5 on C4 axial; Cl23 on C22 axial; O24 on C22 equatorial	7.1
4	C3-C4-O5-C6 -62°; C4-O5-C6-C7 -51°; O8-C9-O10-C11 -140°; C9-O10-C11-C12 -165°; C3 on C4 equatorial; O5 on C4 axial; Cl23 on C22 axial; O24 on C22 equatorial	10.4